Computed enthalpies of isomers of C7H9NO (isolated molecules, 298.15 K, ±1.7 kJ/mol)

isomer         enthalpy above the lowest of these (kJ/mol)
Nc1ccc(CO)cc1  19
NCc1cccc(O)c1  21
Nc1cccc(CO)c1  18
COc1ccc(N)cc1  53
COc1ccccc1N    44
NCc1ccc(O)cc1  24
NCc1ccccc1O    0
COc1cccc(N)c1  44